**Bond dissociation enthalpies (calculated, isolated molecules, 298.15 K, some bonds left out, from a machine-learned potential, ±2 kJ/mol)**

C1=C(Oc2ccccc2)CC1c1ccccc1:

bond	radicals formed	bond dissociation enthalpy (kJ/mol)
C-H	[C]1=C(Oc2ccccc2)CC1c1ccccc1 + [H] (hydrogen atom)	475
C-H	[c]1ccc(OC2=CC(c3ccccc3)C2)cc1 + [H] (hydrogen atom)	474
C-H	[c]1ccc(C2C=C(Oc3ccccc3)C2)cc1 + [H] (hydrogen atom)	472
C-H	[c]1ccccc1OC1=CC(c2ccccc2)C1 + [H] (hydrogen atom)	472
C-H	[c]1cccc(OC2=CC(c3ccccc3)C2)c1 + [H] (hydrogen atom)	471
C-H	[c]1ccccc1C1C=C(Oc2ccccc2)C1 + [H] (hydrogen atom)	471
C-H	[c]1cccc(C2C=C(Oc3ccccc3)C2)c1 + [H] (hydrogen atom)	470
C-C	[CH]1C=C(Oc2ccccc2)C1 + [c]1ccccc1 (phenyl radical)	405
C-H	[CH]1C(Oc2ccccc2)=CC1c1ccccc1 + [H] (hydrogen atom)	385
C-O	[C]1=CC(c2ccccc2)C1 + [O]c1ccccc1 (phenoxy radical)	352
C-H	C1=C(Oc2ccccc2)C[C]1c1ccccc1 + [H] (hydrogen atom)	344
C-O	[O]C1=CC(c2ccccc2)C1 + [c]1ccccc1 (phenyl radical)	309

N#CCC(=O)SCCc1ccccc1:

bond	radicals formed	bond dissociation enthalpy (kJ/mol)
C-H	N#CCC(=O)SCCc1cc[c]cc1 + [H] (hydrogen atom)	473
C-H	N#CCC(=O)SCCc1c[c]ccc1 + [H] (hydrogen atom)	471
C-H	N#CCC(=O)SCCc1[c]cccc1 + [H] (hydrogen atom)	471
C-C	[C]#N + [CH2]C(=O)SCCc1ccccc1	464
C-C	[CH2]CSC(=O)CC#N + [c]1ccccc1 (phenyl radical)	429
C-H	N#CCC(=O)S[CH]Cc1ccccc1 + [H] (hydrogen atom)	402
C-H	N#C[CH]C(=O)SCCc1ccccc1 + [H] (hydrogen atom)	375
C-H	N#CCC(=O)SC[CH]c1ccccc1 + [H] (hydrogen atom)	369
C-S	N#CCC(=O)[S] + [CH2]Cc1ccccc1	329
C-S	N#CC[C]=O + [S]CCc1ccccc1	322
C-C	[CH2]SC(=O)CC#N + [CH2]c1ccccc1 (benzyl radical)	307
C-C	[CH2]C#N + O=[C]SCCc1ccccc1	300

N#Cc1cscc1[N+](=O)[O-]:

bond	radicals formed	bond dissociation enthalpy (kJ/mol)
C-C	[C]#N + O=[N+]([O-])c1[c]csc1	557
C-H	N#Cc1cs[c]c1[N+](=O)[O-] + [H] (hydrogen atom)	508
C-H	N#Cc1[c]scc1[N+](=O)[O-] + [H] (hydrogen atom)	502
C-N	N#Cc1[c]csc1 + O=[N+][O-]	296

O=C(CCl)OCO:

bond	radicals formed	bond dissociation enthalpy (kJ/mol)
O-H	[O]COC(=O)CCl + [H] (hydrogen atom)	450
C-O	[CH2]OC(=O)CCl + [OH] (hydroxyl radical)	422
C-H	O=C(CCl)O[CH]O + [H] (hydrogen atom)	412
C-O	O=[C]CCl + [O]CO	407
C-O	[O]C(=O)CCl + [CH2]O	392
C-H	O=C([CH]Cl)OCO + [H] (hydrogen atom)	382
C-C	O=[C]OCO + [CH2]Cl	370
C-Cl	[CH2]C(=O)OCO + [Cl] (chlorine atom)	318

C#Cc1c[nH]c(NC(C)=O)n1:

bond	radicals formed	bond dissociation enthalpy (kJ/mol)
C-C	[C]#C + CC(=O)Nc1n[c]c[nH]1	607
C-H	[C]#Cc1c[nH]c(NC(C)=O)n1 + [H] (hydrogen atom)	531
C-H	C#Cc1[c][nH]c(NC(C)=O)n1 + [H] (hydrogen atom)	509
C-N	C#Cc1c[nH][c]n1 + CC([NH])=O	507
C-H	C#Cc1c[nH]c(NC([CH2])=O)n1 + [H] (hydrogen atom)	409
C-C	C#Cc1c[nH]c(N[C]=O)n1 + [CH3] (methyl radical)	384
N-H	C#CC1=C[N]C(NC(C)=O)=N1 + [H] (hydrogen atom)	369
C-N	C#Cc1c[nH]c([NH])n1 + C[C]=O (acetyl radical)	343

CC(=O)Oc1ccc2cccc([N+](=O)[O-])c2c1:

bond	radicals formed	bond dissociation enthalpy (kJ/mol)
C-H	CC(=O)Oc1ccc2cc[c]c([N+](=O)[O-])c2c1 + [H] (hydrogen atom)	482
C-H	CC(=O)Oc1[c]c2c([N+](=O)[O-])cccc2cc1 + [H] (hydrogen atom)	478
C-H	CC(=O)Oc1[c]cc2cccc([N+](=O)[O-])c2c1 + [H] (hydrogen atom)	478
C-H	CC(=O)Oc1ccc2c[c]cc([N+](=O)[O-])c2c1 + [H] (hydrogen atom)	477
C-H	CC(=O)Oc1c[c]c2cccc([N+](=O)[O-])c2c1 + [H] (hydrogen atom)	476
C-H	CC(=O)Oc1ccc2[c]ccc([N+](=O)[O-])c2c1 + [H] (hydrogen atom)	475
C-O	CC([O])=O + O=[N+]([O-])c1cccc2cc[c]cc12	420
C-H	[CH2]C(=O)Oc1ccc2cccc([N+](=O)[O-])c2c1 + [H] (hydrogen atom)	412
C-C	[CH3] (methyl radical) + O=[C]Oc1ccc2cccc([N+](=O)[O-])c2c1	393
C-O	C[C]=O (acetyl radical) + [O]c1ccc2cccc([N+](=O)[O-])c2c1	318
C-N	CC(=O)Oc1ccc2ccc[c]c2c1 + O=[N+][O-]	295

Oc1ccnc(Br)n1:

bond	radicals formed	bond dissociation enthalpy (kJ/mol)
C-O	[OH] (hydroxyl radical) + Brc1n[c]ccn1	490
C-H	Oc1[c]cnc(Br)n1 + [H] (hydrogen atom)	489
C-H	Oc1c[c]nc(Br)n1 + [H] (hydrogen atom)	455
O-H	[O]c1ccnc(Br)n1 + [H] (hydrogen atom)	437
C-Br	Oc1ccn[c]n1 + [Br] (bromine atom)	326

Clc1cccc(-c2ccccc2)c1:

bond	radicals formed	bond dissociation enthalpy (kJ/mol)
C-C	Clc1c[c]ccc1 + [c]1ccccc1 (phenyl radical)	494
C-H	Clc1[c]ccc(-c2ccccc2)c1 + [H] (hydrogen atom)	480
C-H	Clc1[c]c(-c2ccccc2)ccc1 + [H] (hydrogen atom)	478
C-H	Clc1cc[c]c(-c2ccccc2)c1 + [H] (hydrogen atom)	474
C-H	Clc1cccc(-c2cc[c]cc2)c1 + [H] (hydrogen atom)	473
C-H	Clc1c[c]cc(-c2ccccc2)c1 + [H] (hydrogen atom)	472
C-H	Clc1cccc(-c2c[c]ccc2)c1 + [H] (hydrogen atom)	471
C-H	Clc1cccc(-c2[c]cccc2)c1 + [H] (hydrogen atom)	471
C-Cl	[Cl] (chlorine atom) + [c]1cccc(-c2ccccc2)c1	405